## Calculated reaction thermochemistry (gas phase, 298.15 K, machine-learned potential, ±0.03 eV)

reaction,type,reaction enthalpy (eV)
FC(F)(F)c1cccs1 (2-trifluoromethylthiophene) + ClCl (chlorine) -> FC(F)(F)c1cc(Cl)cs1 + Cl (hydrogen chloride),chlorination of the aromatic ring,-1.152